Computed tautomeric equilibria (gas phase, 298.15 K, ±0.5 kcal/mol)

tautomer A: tautomer B; ΔH (A to B) (kcal/mol); ΔG (A to B) (kcal/mol)
- OC(CC1CC1)=NCF: O=C(CC1CC1)NCF; -11.0; -11.1
- OC(=CC1CC1)NCF: O=C(CC1CC1)NCF; -19.0; -19.3
- C#CC1=CN=NC1[N+](=O)[O-]: C#Cc1cn[nH]c1[N+](=O)[O-]; -28.7; -28.2
- C#CC1=CN=NC1=[N+]([O-])O: C#Cc1cn[nH]c1[N+](=O)[O-]; -24.1; -24.3
- C#Cc1c[nH]nc1[N+](=O)[O-]: C#Cc1cn[nH]c1[N+](=O)[O-]; -0.9; -0.9
- NCCNC(=O)OC=CO: NCCNC(=O)OCC=O; -5.6; -5.0
- NCCN=C(O)OCC=O: NCCNC(=O)OCC=O; -19.6; -19.6
- NCCN=C(O)OC=CO: NCCNC(=O)OCC=O; -21.9; -22.5
- COC(O)=C1CCCC1N[N+](=O)[O-]: COC(=O)C1CCCC1N[N+](=O)[O-]; -24.6; -24.7
- COC(O)=CNc1cccc(C(C)(C)C)c1: COC(=O)CNc1cccc(C(C)(C)C)c1; -24.0; -24.0
- COC(O)C=Nc1cccc(C(C)(C)C)c1: COC(=O)CNc1cccc(C(C)(C)C)c1; -21.4; -21.6
- COC(=O)c1ccc2cccc(C(=N)O)c2c1: COC(=O)c1ccc2cccc(C(N)=O)c2c1; -11.6; -12.0
- CC(O)=Nc1ccc2[nH]c(CO)nc2c1: CC(=O)Nc1ccc2nc(CO)[nH]c2c1; -11.0; -11.3
- C=C(O)Nc1ccc2nc(CO)[nH]c2c1: CC(=O)Nc1ccc2nc(CO)[nH]c2c1; -25.0; -25.6
- CC(O)=Nc1ccc2nc(CO)[nH]c2c1: CC(=O)Nc1ccc2nc(CO)[nH]c2c1; -10.5; -11.1
- CC(=O)Nc1ccc2[nH]c(CO)nc2c1: CC(=O)Nc1ccc2nc(CO)[nH]c2c1; -1.3; -1.5